**Electron affinities of radicals, calculated (isolated molecules, 298.15 K, machine-learned potential, ±0.5 kcal/mol)**

{"radical": "CN(C)COC(=O)[CH]F", "anion": "CN(C)COC(=O)[CH-]F", "electron_affinity_kcal_per_mol": 40.5}
{"radical": "CC1C[C](C=O)C(=O)O1", "anion": "CC1C[C-](C=O)C(=O)O1", "electron_affinity_kcal_per_mol": 66.1}